**Electron affinities of radicals, computed (gas phase, 298.15 K, ±0.4 kcal/mol)**

radical: anion, electron affinity (kcal/mol)
[CH2]C(=O)c1cc(OC)[nH]n1: [CH2-]C(=O)c1cc(OC)[nH]n1, 41.0
CC(=O)CS([O])(=O)=O: CC(=O)CS(=O)(=O)[O-], 114.2
[CH2]C(=O)C(Br)CO: [CH2-]C(=O)C(Br)CO, 62.4
CC(=O)[C](Br)CO: CC(=O)[C-](Br)CO, 54.4
CC(=O)C(Br)C[O]: CC(=O)C(Br)C[O-], 64.9